Calculated enthalpies of isomers (isolated molecules, 298.15 K, ±1.1 kJ/mol)

**C6H13NO**

isomer: ΔH relative to the lowest isomer listed (kJ/mol)
- CC/N=C(\CC)OC: 0.0
- CC/N=C(/CC)OC: 17.4

**C11H13F2N7O3S**

- NNc1cc(S(=O)(=O)Nc2cn(C/C=N/O)cn2)cc(C(F)F)n1: 0.0
- NNc1cc(S(=O)(=O)Nc2cn(C/C=N\O)cn2)cc(C(F)F)n1: 8.3